Calculated bonds broken and formed (gas phase, 298.15 K, bond dissociation enthalpies in kcal/mol, ±0.6 kcal/mol):

C=CC(Cc1ccccc1)SC#N + Br -> C=CC(Br)SC#N + Cc1ccccc1
Broken: C-C in C=CC(Cc1ccccc1)SC#N 63.4, Br-H in Br 87.2
Formed: C-Br in C=CC(Br)SC#N 51.8, C-H in Cc1ccccc1 89.5
ΔH = 150.6 - 141.3 = 9.3 kcal/mol